Calculated geometry and vibrations (gas phase, Å, at the energy minimum)

O=S(=O)(Nc1ccccc1)c1ncns1, C8H7N3O2S2:

22
C8H7N3O2S2
H -2.6631 -2.0784 -0.4406
S 1.2706 1.8594 0.8335
N 1.2889 -0.4250 2.3073
S 2.8979 -0.6880 0.3860
O 1.4432 2.7126 1.9536
H -1.7274 -0.4585 1.1816
H -0.8113 1.7183 1.4984
C 1.8779 -1.6531 2.3285
C 1.7753 0.2240 1.2811
H 1.6282 -2.3615 3.1026
N 2.7541 -1.9703 1.3985
H -0.0441 1.8075 -2.0313
H -2.2462 -1.7817 -2.8631
C -0.8423 0.7704 -0.3377
N -0.3395 1.7215 0.6031
C -1.1098 0.0206 -2.5998
C -2.0887 -1.2343 -0.7943
C -1.8526 -1.0680 -2.1541
O 1.9002 2.0996 -0.4191
H -0.9281 0.1561 -3.6561
C -1.5729 -0.3226 0.1191
C -0.6102 0.9514 -1.6973

Frequencies (harmonic, cm-1): 24, 30, 45, 114, 123, 148, 226, 279, 285, 335, 389, 395, 416, 494, 523, 556, 574, 621, 626, 651, 664, 701, 711, 766, 790, 844, 849, 886, 918, 928, 939, 987, 1008, 1020, 1049, 1101, 1104, 1175, 1196, 1197, 1214, 1246, 1297, 1304, 1349, 1366, 1395, 1453, 1504, 1507, 1533, 1643, 1650, 3180, 3192, 3201, 3212, 3224, 3238, 3558
Zero-point energy: 95.7 kcal/mol
Entropy at 298.15 K (vibrations below 60 cm^-1 counted as 60): 471.6 J/(mol K)
Rotational constants (GHz): 0.719, 0.443, 0.355

Nc1cccc(N[C@@H]2CC[C@@H](NC(=O)c3ccccc3)SC2)c1, C18H21N3OS:

44
C18H21N3OS
C 4.1055 -2.7364 2.6132
N -2.1259 1.8562 -0.3645
C 0.0950 -0.0624 1.8896
H 5.9276 -3.7352 3.1355
C 2.0386 -1.5349 1.9886
C -5.4602 0.8820 -1.5579
H -2.8407 0.8232 -5.1077
N -3.6454 0.3580 -4.7216
H 0.6500 -0.0785 -0.8704
C 0.1145 2.2723 0.4304
C 6.2976 -1.9636 1.9806
C -4.4356 1.2771 -0.7136
H -1.8873 1.1793 -2.9596
C -3.1307 1.3963 -1.2102
H -6.4644 0.7945 -1.1669
H -0.4603 -1.6953 0.6506
H -2.3694 1.7954 0.6131
O 1.3218 -2.4978 2.2055
C -0.4052 0.0482 -0.6139
H -1.7591 -0.5535 0.9545
C 3.5300 -1.6446 1.9654
H 1.1720 2.1470 0.1983
H -6.0274 0.2753 -3.5450
C 4.3461 -0.7205 1.3132
H 6.3541 -0.1684 0.8041
C -0.6964 -0.6339 0.7166
C 5.4850 -2.8912 2.6261
H -0.1158 3.3365 0.4355
H 7.3711 -2.0876 1.9868
N 1.5277 -0.2926 1.7406
C -2.8871 1.1034 -2.5531
S -0.2078 1.7043 2.1229
H -4.6350 1.5056 0.3252
C -5.2223 0.5932 -2.8966
H -4.4373 0.4336 -5.3382
H 2.1292 0.4973 1.9019
C -0.7301 1.5468 -0.6082
C -3.9261 0.7053 -3.3962
H -0.2470 -0.5360 2.8120
H -0.9858 -0.4429 -1.3948
C 5.7271 -0.8815 1.3199
H -0.4561 1.9683 -1.5791
H 3.9110 0.1082 0.7708
H 3.4544 -3.4503 3.0965

Frequencies (harmonic, cm-1): 20, 23, 28, 44, 55, 72, 95, 121, 140, 153, 195, 224, 231, 256, 274, 280, 317, 330, 358, 375, 396, 410, 424, 438, 449, 470, 488, 508, 535, 560, 586, 603, 625, 634, 654, 662, 688, 696, 702, 713, 722, 739, 775, 784, 813, 828, 842, 850, 853, 864, 897, 934, 949, 972, 982, 989, 996, 998, 1010, 1013, 1018, 1036, 1048, 1082, 1097, 1101, 1121, 1135, 1137, 1158, 1168, 1175, 1183, 1198, 1224, 1236, 1251, 1268, 1293, 1314, 1316, 1331, 1339, 1350, 1353, 1362, 1365, 1368, 1386, 1408, 1459, 1477, 1482, 1490, 1494, 1500, 1528, 1535, 1553, 1630, 1645, 1652, 1659, 1669, 1732, 3028, 3038, 3049, 3058, 3060, 3094, 3107, 3118, 3172, 3178, 3179, 3182, 3187, 3198, 3198, 3207, 3214, 3563, 3565, 3620, 3667
Zero-point energy: 229.7 kcal/mol
Entropy at 298.15 K (vibrations below 60 cm^-1 counted as 60): 621.4 J/(mol K)
Rotational constants (GHz): 0.570, 0.092, 0.088

Nc1cccc(N[C@@H]2CC[C@H](NC(=O)c3ccccc3)SC2)c1, C18H21N3OS:

44
C18H21N3OS
C 1.5051 0.0294 -0.2733
H -2.2771 1.1759 -0.1534
H 3.1445 -3.6375 0.2490
C -5.4276 -0.2207 1.6325
H -6.5881 2.2459 3.6448
C 4.3701 -3.7311 -1.5116
H -0.4796 -0.4738 -0.9160
H -5.7226 -1.1726 1.2150
N 1.9311 -1.3490 -0.1539
H -4.3219 3.1529 3.1522
C -0.5221 2.3054 0.1285
N -1.7537 1.6541 0.5601
N 4.5256 -1.2730 -4.2516
H -3.4859 -0.2787 0.7409
C 4.7569 -3.1176 -2.6986
H 2.8541 -0.3264 -2.4757
O -1.9878 3.0245 2.3444
C 0.3581 0.1247 -1.2771
H 1.8743 0.4136 1.8007
C -2.4399 2.1405 1.6344
C 1.0557 0.5387 1.0888
H 0.2229 -0.0790 1.4380
C -4.1668 0.2950 1.3551
C 0.6401 2.0039 1.0705
C 4.2032 -1.8855 -3.0374
H 4.8002 -4.6863 -1.2437
H 4.4116 -0.2731 -4.2528
C 3.4433 -3.1455 -0.6671
C 2.8809 -1.9057 -1.0029
H -0.6790 3.3856 0.1022
H 1.4834 2.6247 0.7633
H 5.4263 -1.5359 -4.6151
C -3.7760 1.5200 1.8965
C -5.9116 1.7004 3.0027
H 0.3422 2.3198 2.0696
C 3.2703 -1.2824 -2.1890
H 5.4720 -3.5907 -3.3574
C -6.3027 0.4837 2.4518
C -4.6513 2.2146 2.7299
H 1.9842 -1.6902 0.7911
S -0.1604 1.8314 -1.5749
H -7.2833 0.0825 2.6649
H 2.3317 0.6583 -0.6261
H 0.6492 -0.2707 -2.2491

Frequencies (harmonic, cm-1): 16, 25, 30, 44, 55, 64, 95, 119, 157, 196, 201, 218, 227, 250, 271, 283, 290, 308, 348, 367, 388, 402, 410, 413, 429, 444, 460, 496, 504, 534, 563, 597, 614, 625, 630, 656, 680, 699, 702, 719, 734, 765, 777, 784, 813, 825, 842, 850, 863, 885, 901, 919, 948, 972, 973, 993, 996, 1008, 1013, 1016, 1025, 1048, 1086, 1093, 1098, 1102, 1126, 1132, 1147, 1154, 1175, 1177, 1183, 1200, 1222, 1242, 1252, 1270, 1284, 1300, 1323, 1333, 1338, 1351, 1352, 1358, 1369, 1381, 1392, 1408, 1470, 1478, 1479, 1491, 1498, 1503, 1525, 1537, 1552, 1629, 1646, 1652, 1659, 1669, 1729, 2992, 3025, 3048, 3052, 3059, 3076, 3110, 3116, 3174, 3179, 3183, 3185, 3187, 3198, 3199, 3207, 3214, 3566, 3607, 3621, 3668
Zero-point energy: 229.5 kcal/mol
Entropy at 298.15 K (vibrations below 60 cm^-1 counted as 60): 624.2 J/(mol K)
Rotational constants (GHz): 0.573, 0.088, 0.083

Brc1ccc2cc(C3CC3)oc2c1, C11H9BrO:

22
C11H9BrO
H -0.5441 -4.1562 -0.9411
C 0.3905 -0.8824 -0.3761
C -1.2105 3.3164 -0.2643
H 0.9102 2.3890 2.2208
C 0.8512 -0.1727 0.6820
C 0.6072 -2.2576 -0.8288
C -0.5412 1.0917 -0.5619
H -0.4070 4.3377 1.4420
C -0.2539 -3.3656 -0.2673
O -0.4657 -0.1318 -1.1520
Br -2.1970 4.8322 -0.8145
H 1.8841 -3.9778 -0.2763
H -0.9936 -3.0821 0.4654
C -0.4301 3.4082 0.8936
C 1.1894 -3.2578 0.1255
H -1.8920 2.0999 -1.9188
C 0.3059 2.3155 1.3279
C 0.2511 1.1325 0.5884
H 1.5445 -0.5265 1.4243
C -1.2894 2.1606 -1.0260
H 1.4080 -2.9215 1.1273
H 0.8824 -2.3516 -1.8702

Frequencies (harmonic, cm-1): 38, 69, 120, 130, 201, 232, 276, 293, 360, 393, 440, 498, 548, 603, 642, 682, 688, 754, 790, 800, 830, 831, 840, 873, 901, 913, 947, 960, 974, 1057, 1070, 1081, 1089, 1128, 1142, 1176, 1197, 1207, 1225, 1252, 1266, 1313, 1371, 1423, 1455, 1473, 1499, 1516, 1624, 1649, 1658, 3153, 3158, 3173, 3195, 3216, 3225, 3241, 3254, 3262
Zero-point energy: 106.3 kcal/mol
Entropy at 298.15 K (vibrations below 60 cm^-1 counted as 60): 438.0 J/(mol K)
Rotational constants (GHz): 2.350, 0.225, 0.209

CN(C)c1ccc2cc(Cl)cnc2c1/C=N/O, C12H12ClN3O:

29
C12H12ClN3O
C 0.7302 1.4999 0.8456
C -0.0678 -1.0219 3.4448
N -0.1483 -1.0509 -2.6411
H -1.4994 0.8697 -2.1006
H 1.4415 2.8892 -2.6990
O -0.2727 -2.1929 -3.4541
N 0.4344 1.4897 -1.5679
C -0.0888 -0.5032 -0.2742
H 0.8245 3.5508 -1.1816
C 0.1056 -0.3957 2.1930
C -0.2658 -1.4009 -1.4130
H -1.2710 2.6266 -2.0309
N -0.7325 -2.3777 1.0850
H -0.6000 1.6757 -3.3788
C -0.8047 1.6734 -2.3100
H 0.9016 1.4558 2.9671
C 0.3449 0.8277 -0.3475
C -0.2483 -1.1041 1.0187
C -0.8850 -2.9383 2.2591
H -1.2761 -3.9482 2.2824
H 1.0912 2.5146 0.7796
C 0.6215 0.9132 2.0738
Cl -0.8229 -3.1305 4.9606
H -0.4609 -2.4395 -1.1733
H 2.2414 2.4719 -1.1845
C 1.2763 2.6640 -1.6467
H 0.1908 -0.5017 4.3569
C -0.5686 -2.2920 3.4732
H -0.1909 -1.8245 -4.3364

Frequencies (harmonic, cm-1): 48, 53, 90, 115, 139, 148, 155, 179, 216, 256, 267, 296, 302, 323, 336, 372, 399, 410, 417, 432, 437, 530, 554, 557, 569, 580, 674, 706, 716, 817, 825, 837, 887, 915, 945, 949, 967, 973, 990, 1022, 1087, 1107, 1118, 1124, 1162, 1180, 1193, 1235, 1256, 1270, 1294, 1340, 1377, 1389, 1393, 1427, 1448, 1448, 1474, 1482, 1488, 1503, 1505, 1524, 1542, 1590, 1638, 1642, 1659, 2965, 2980, 3084, 3095, 3135, 3166, 3173, 3181, 3181, 3196, 3220, 3842
Zero-point energy: 140.8 kcal/mol
Entropy at 298.15 K (vibrations below 60 cm^-1 counted as 60): 519.4 J/(mol K)
Rotational constants (GHz): 0.815, 0.236, 0.188

CN(C)c1ccc2cc(Cl)cnc2c1/C=N\O, C12H12ClN3O:

29
C12H12ClN3O
C 1.4696 -1.5985 -0.7208
H -0.3571 -2.6522 -0.7866
C 3.2576 1.9870 0.3409
Cl 5.7934 1.2180 -0.2248
H -2.8287 2.1539 -1.5392
C 3.5353 -0.2517 -0.4778
H -3.7591 -1.6979 -0.4169
C 2.1419 -0.4049 -0.3609
H -2.5904 -2.9148 0.1124
N -1.7405 2.3589 -0.0522
H 3.6999 2.9355 0.6196
N -1.9836 -0.8830 0.2539
H -2.3725 -2.0609 -1.4310
H -0.3667 2.4487 1.3614
C -2.7013 -1.9530 -0.4000
C -0.7501 1.8286 0.5630
C 4.0899 0.9472 -0.1199
H 2.0431 -2.4317 -1.1057
H -3.3406 -0.9247 1.8126
C -0.6658 -0.6439 -0.0214
H -3.2925 0.6310 0.9562
H 4.1489 -1.0641 -0.8426
C 0.1227 -1.7139 -0.5535
C 1.3754 0.6839 0.1202
N 1.9547 1.8724 0.4520
H -1.9817 0.1737 2.0511
O -2.1703 1.5801 -1.1413
C -0.0424 0.5809 0.2347
C -2.6891 -0.2046 1.3164

Frequencies (harmonic, cm-1): 45, 66, 78, 106, 138, 153, 170, 193, 213, 236, 238, 268, 282, 313, 353, 388, 412, 423, 429, 474, 503, 523, 537, 562, 587, 619, 679, 696, 732, 801, 818, 850, 874, 914, 916, 920, 946, 951, 973, 1028, 1095, 1102, 1120, 1136, 1151, 1181, 1195, 1232, 1260, 1308, 1331, 1339, 1366, 1393, 1400, 1414, 1445, 1454, 1476, 1491, 1494, 1509, 1518, 1519, 1559, 1600, 1637, 1657, 1684, 2993, 3022, 3084, 3091, 3124, 3132, 3173, 3179, 3194, 3195, 3215, 3837
Zero-point energy: 141.1 kcal/mol
Entropy at 298.15 K (vibrations below 60 cm^-1 counted as 60): 518.3 J/(mol K)
Rotational constants (GHz): 0.996, 0.235, 0.202